Bond dissociation enthalpies (computed, isolated molecules, 298.15 K, from a machine-learned potential, ±0.02 eV)

**CC(=O)OC1CCCC(C(C)(C)C)C1**

bond  radicals formed                      bond dissociation enthalpy (eV)
C-C   [CH3] + CC(C)(C)C1CCCC(O[C]=O)C1     4.055
C-O   C[C]=O + CC(C)(C)C1CCCC([O])C1       4.372
C-O   CC([O])=O + CC(C)(C)C1C[CH]CCC1      3.957
C-C   CC(=O)OC1C[CH]CCC1 + C[C](C)C        3.620
C-C   C[C](C)C1CCCC(OC(C)=O)C1 + [CH3]     3.723
C-H   [CH2]C(=O)OC1CCCC(C(C)(C)C)C1 + [H]  4.270
C-H   CC(=O)O[C]1CCCC(C(C)(C)C)C1 + [H]    4.314
C-H   CC(=O)OC1[CH]CCC(C(C)(C)C)C1 + [H]   4.352
C-H   CC(=O)OC1C[CH]CC(C(C)(C)C)C1 + [H]   4.291
C-H   CC(=O)OC1CC[CH]C(C(C)(C)C)C1 + [H]   4.282
C-H   CC(=O)OC1CCC[C](C(C)(C)C)C1 + [H]    4.226
C-H   [CH2]C(C)(C)C1CCCC(OC(C)=O)C1 + [H]  4.421
C-H   CC(=O)OC1[CH]C(C(C)(C)C)CCC1 + [H]   4.312

**CC(=O)OC1CCCC(C(F)(F)F)C1**

bond  radicals formed                      bond dissociation enthalpy (eV)
C-C   [CH3] + O=[C]OC1CCCC(C(F)(F)F)C1     4.074
C-O   C[C]=O + [O]C1CCCC(C(F)(F)F)C1       4.373
C-O   CC([O])=O + FC(F)(F)C1C[CH]CCC1      3.923
C-C   CC(=O)OC1C[CH]CCC1 + F[C](F)F        4.358
C-F   CC(=O)OC1CCCC([C](F)F)C1 + [F]       5.546
C-H   [CH2]C(=O)OC1CCCC(C(F)(F)F)C1 + [H]  4.274
C-H   CC(=O)O[C]1CCCC(C(F)(F)F)C1 + [H]    4.318
C-H   CC(=O)OC1[CH]CCC(C(F)(F)F)C1 + [H]   4.366
C-H   CC(=O)OC1C[CH]CC(C(F)(F)F)C1 + [H]   4.312
C-H   CC(=O)OC1CC[CH]C(C(F)(F)F)C1 + [H]   4.336
C-H   CC(=O)OC1CCC[C](C(F)(F)F)C1 + [H]    4.328
C-H   CC(=O)OC1[CH]C(C(F)(F)F)CCC1 + [H]   4.392

**CC(=O)OC1CCCC(C(N)=O)C1**

bond  radicals formed                    bond dissociation enthalpy (eV)
C-C   [CH3] + NC(=O)C1CCCC(O[C]=O)C1     4.052
C-O   C[C]=O + NC(=O)C1CCCC([O])C1       4.370
C-O   CC([O])=O + NC(=O)C1C[CH]CCC1      3.936
C-C   CC(=O)OC1C[CH]CCC1 + N[C]=O        3.742
C-N   CC(=O)OC1CCCC([C]=O)C1 + [NH2]     4.285
C-H   [CH2]C(=O)OC1CCCC(C(N)=O)C1 + [H]  4.270
C-H   CC(=O)O[C]1CCCC(C(N)=O)C1 + [H]    4.307
C-H   CC(=O)OC1[CH]CCC(C(N)=O)C1 + [H]   4.361
C-H   CC(=O)OC1C[CH]CC(C(N)=O)C1 + [H]   4.288
C-H   CC(=O)OC1CC[CH]C(C(N)=O)C1 + [H]   4.336
C-H   CC(=O)OC1CCC[C](C(N)=O)C1 + [H]    3.986
N-H   CC(=O)OC1CCCC(C([NH])=O)C1 + [H]   4.872
C-H   CC(=O)OC1[CH]C(C(N)=O)CCC1 + [H]   4.253

**CC(=O)OC1CCCC(C)C1**

bond  radicals formed               bond dissociation enthalpy (eV)
C-C   [CH3] + CC1CCCC(O[C]=O)C1     4.057
C-O   C[C]=O + CC1CCCC([O])C1       4.368
C-O   CC([O])=O + CC1C[CH]CCC1      3.943
C-C   CC(=O)OC1C[CH]CCC1 + [CH3]    3.874
C-H   [CH2]C(=O)OC1CCCC(C)C1 + [H]  4.270
C-H   CC(=O)O[C]1CCCC(C)C1 + [H]    4.315
C-H   CC(=O)OC1[CH]CCC(C)C1 + [H]   4.340
C-H   CC(=O)OC1C[CH]CC(C)C1 + [H]   4.295
C-H   CC(=O)OC1CC[CH]C(C)C1 + [H]   4.318
C-H   C[C]1CCCC(OC(C)=O)C1 + [H]    4.220
C-H   [CH2]C1CCCC(OC(C)=O)C1 + [H]  4.419
C-H   CC(=O)OC1[CH]C(C)CCC1 + [H]   4.359

**CC(=O)OC1CCCC(C2CC2)C1**

bond  radicals formed                   bond dissociation enthalpy (eV)
C-C   [CH3] + O=[C]OC1CCCC(C2CC2)C1     4.056
C-O   C[C]=O + [O]C1CCCC(C2CC2)C1       4.367
C-O   CC([O])=O + [CH]1CCCC(C2CC2)C1    3.945
C-C   CC(=O)OC1C[CH]CCC1 + [CH]1CC1     4.268
C-H   [CH2]C(=O)OC1CCCC(C2CC2)C1 + [H]  4.272
C-H   CC(=O)O[C]1CCCC(C2CC2)C1 + [H]    4.314
C-H   CC(=O)OC1[CH]CCC(C2CC2)C1 + [H]   4.352
C-H   CC(=O)OC1C[CH]CC(C2CC2)C1 + [H]   4.293
C-H   CC(=O)OC1CC[CH]C(C2CC2)C1 + [H]   4.319
C-H   CC(=O)OC1CCC[C](C2CC2)C1 + [H]    4.195
C-H   CC(=O)OC1CCCC([C]2CC2)C1 + [H]    4.623
C-H   CC(=O)OC1CCCC(C2[CH]C2)C1 + [H]   4.719
C-H   CC(=O)OC1[CH]C(C2CC2)CCC1 + [H]   4.363

**CC(=O)OC1CCCC(Cc2ccccc2)C1**

bond  radicals formed                       bond dissociation enthalpy (eV)
C-C   [CH3] + O=[C]OC1CCCC(Cc2ccccc2)C1     4.059
C-O   C[C]=O + [O]C1CCCC(Cc2ccccc2)C1       4.376
C-O   CC([O])=O + [CH]1CCCC(Cc2ccccc2)C1    3.946
C-C   CC(=O)OC1C[CH]CCC1 + [CH2]c1ccccc1    3.361
C-C   [CH2]C1CCCC(OC(C)=O)C1 + [c]1ccccc1   4.490
C-H   [CH2]C(=O)OC1CCCC(Cc2ccccc2)C1 + [H]  4.272
C-H   CC(=O)O[C]1CCCC(Cc2ccccc2)C1 + [H]    4.316
C-H   CC(=O)OC1[CH]CCC(Cc2ccccc2)C1 + [H]   4.351
C-H   CC(=O)OC1C[CH]CC(Cc2ccccc2)C1 + [H]   4.297
C-H   CC(=O)OC1CC[CH]C(Cc2ccccc2)C1 + [H]   4.319
C-H   CC(=O)OC1CCC[C](Cc2ccccc2)C1 + [H]    4.192
C-H   CC(=O)OC1CCCC([CH]c2ccccc2)C1 + [H]   3.837
C-H   CC(=O)OC1CCCC(Cc2[c]cccc2)C1 + [H]    4.876
C-H   CC(=O)OC1CCCC(Cc2c[c]ccc2)C1 + [H]    4.877
C-H   CC(=O)OC1CCCC(Cc2cc[c]cc2)C1 + [H]    4.895
C-H   CC(=O)OC1[CH]C(Cc2ccccc2)CCC1 + [H]   4.364

**CC(=O)OC1CCCC(Cl)C1**

bond  radicals formed                bond dissociation enthalpy (eV)
C-C   [CH3] + O=[C]OC1CCCC(Cl)C1     4.076
C-O   C[C]=O + [O]C1CCCC(Cl)C1       4.381
C-O   CC([O])=O + ClC1C[CH]CCC1      3.909
C-Cl  CC(=O)OC1C[CH]CCC1 + [Cl]      3.709
C-H   [CH2]C(=O)OC1CCCC(Cl)C1 + [H]  4.272
C-H   CC(=O)O[C]1CCCC(Cl)C1 + [H]    4.316
C-H   CC(=O)OC1[CH]CCC(Cl)C1 + [H]   4.372
C-H   CC(=O)OC1C[CH]CC(Cl)C1 + [H]   4.305
C-H   CC(=O)OC1CC[CH]C(Cl)C1 + [H]   4.375
C-H   CC(=O)OC1CCC[C](Cl)C1 + [H]    4.190
C-H   CC(=O)OC1[CH]C(Cl)CCC1 + [H]   4.323

**CC(=O)OC1CCCC(F)C1**

bond  radicals formed               bond dissociation enthalpy (eV)
C-C   [CH3] + O=[C]OC1CCCC(F)C1     4.064
C-O   C[C]=O + [O]C1CCCC(F)C1       4.371
C-O   CC([O])=O + FC1C[CH]CCC1      3.907
C-F   CC(=O)OC1C[CH]CCC1 + [F]      4.977
C-H   [CH2]C(=O)OC1CCCC(F)C1 + [H]  4.277
C-H   CC(=O)O[C]1CCCC(F)C1 + [H]    4.317
C-H   CC(=O)OC1[CH]CCC(F)C1 + [H]   4.366
C-H   CC(=O)OC1C[CH]CC(F)C1 + [H]   4.311
C-H   CC(=O)OC1CC[CH]C(F)C1 + [H]   4.378
C-H   CC(=O)OC1CCC[C](F)C1 + [H]    4.276
C-H   CC(=O)OC1[CH]C(F)CCC1 + [H]   4.393